Computed heats of reaction (isolated molecules, 298.15 K, ±0.7 kcal/mol)

reaction: type, ΔH (kcal/mol), ΔG (kcal/mol)
O=Cc1cccc([N+](=O)[O-])c1CO + C#N (hydrogen cyanide) = N#CC(O)c1cccc([N+](=O)[O-])c1CO: addition of hydrogen cyanide to the carbonyl group, -11.0, 0.3
O=Cc1cccc([N+](=O)[O-])c1CO + CO (methanol) = COC(O)c1cccc([N+](=O)[O-])c1CO: addition of methanol to the carbonyl group, -8.8, 4.1
O=Cc1cccc([N+](=O)[O-])c1CO + ClCl (chlorine) = O=Cc1cccc([N+](=O)[O-])c1C(O)Cl + Cl (hydrogen chloride): chlorination of a saturated carbon, -29.8, -28.6
O=Cc1cccc([N+](=O)[O-])c1CO = O=Cc1cccc([N+](=O)[O-])c1C=O + [H][H] (hydrogen): loss of hydrogen from the alcohol, 19.9, 11.0
COOCCC(=O)O + ClCl (chlorine) = COOC(Cl)CC(=O)O + Cl (hydrogen chloride): chlorination of a saturated carbon, -31.5, -31.1
COOCCC(=O)O + CO (methanol) = COOCCC(=O)OC + O (water): esterification with methanol, -5.2, -3.5
COOCCC(=O)O + C (methane) = CCCOOC + O=CO (formic acid): exchange of groups with methane, 9.7, 7.6
COOCCC(=O)O + ClCl (chlorine) = COOCC(Cl)C(=O)O + Cl (hydrogen chloride): chlorination of a saturated carbon, -25.1, -24.0